**Bond lengths and angles (calculated, isolated molecules, atoms numbered as in the SMILES, hydrogens last)**

NCCNc1cccc(C(F)(F)F)c1:

bond: length (Å)
N1-C2: 1.463
C2-C3: 1.518
C3-N4: 1.444
N4-C5: 1.383
C5:C6: 1.399
C6:C7: 1.391
C7:C8: 1.387
C8:C9: 1.393
C9-C10: 1.500
C10-F11: 1.343
C10-F12: 1.339
C10-F13: 1.338
C9:C14: 1.384
C14:C5: 1.402

angle: value (degrees)
N1-C2-C3: 109.7
C2-C3-N4: 108.9
C3-N4-C5: 120.6
N4-C5-C6: 122.4
N4-C5-C14: 119.1
C6-C5-C14: 118.4
C5-C6-C7: 120.4
C6-C7-C8: 121.2
C7-C8-C9: 118.3
C8-C9-C10: 119.6
C8-C9-C14: 121.3
C10-C9-C14: 119.0
C9-C10-F11: 111.7
C9-C10-F12: 112.2

C#CC[SiH2]CC(=O)OC:

bond: length (Å)
C1#C2: 1.206
C2-C3: 1.455
C3-Si4: 1.879
Si4-C5: 1.882
C5-C6: 1.493
C6=O7: 1.208
C6-O8: 1.343
O8-C9: 1.432

angle: value (degrees)
C1-C2-C3: 176.2
C2-C3-Si4: 109.8
C3-Si4-C5: 108.6
Si4-C5-C6: 109.7
C5-C6-O7: 124.7
C5-C6-O8: 112.1
O7-C6-O8: 123.1
C6-O8-C9: 114.4

C=C(C)CC(=O)C(=O)COc1ccccc1:

bond: length (Å)
C1=C2: 1.335
C2-C3: 1.498
C2-C4: 1.516
C4-C5: 1.505
C5=O6: 1.211
C5-C7: 1.536
C7=O8: 1.205
C7-C9: 1.517
C9-O10: 1.399
O10-C11: 1.368
C11:C12: 1.394
C12:C13: 1.385
C13:C14: 1.394
C14:C15: 1.386
C15:C16: 1.395
C16:C11: 1.391

angle: value (degrees)
C1-C2-C3: 123.4
C1-C2-C4: 121.0
C3-C2-C4: 115.6
C2-C4-C5: 105.9
C4-C5-O6: 125.0
C4-C5-C7: 116.1
O6-C5-C7: 118.9
C5-C7-O8: 121.0
C5-C7-C9: 115.2
O8-C7-C9: 123.8
C7-C9-O10: 112.6
C9-O10-C11: 117.6
O10-C11-C12: 115.2
O10-C11-C16: 124.6

CO[C@H](C(=O)CC(C)(C)C)[C@H](C)Oc1nc[nH]c1C:

bond: length (Å)
C1-O2: 1.416
O2-C3: 1.411
C3-C4: 1.529
C4=O5: 1.213
C4-C6: 1.508
C6-C7: 1.531
C7-C8: 1.528
C7-C9: 1.528
C7-C10: 1.529
C3-C11: 1.535
C11-C12: 1.512
C11-O13: 1.432
O13-C14: 1.352
C14:N15: 1.365
N15:C16: 1.316
C16:N17: 1.353
N17:C18: 1.383
C18-C19: 1.485
C18:C14: 1.371

angle: value (degrees)
C1-O2-C3: 113.9
O2-C3-C4: 110.1
O2-C3-C11: 112.5
C4-C3-C11: 108.2
C3-C4-O5: 118.4
C3-C4-C6: 117.1
O5-C4-C6: 124.5
C4-C6-C7: 117.8
C6-C7-C8: 110.8
C6-C7-C9: 111.2
C6-C7-C10: 107.0
C8-C7-C9: 110.2
C8-C7-C10: 108.8
C9-C7-C10: 108.7

SC[SiH2]Br:

bond: length (Å)
S1-C2: 1.821
C2-Si3: 1.859
Si3-Br4: 2.217

angle: value (degrees)
S1-C2-Si3: 107.8
C2-Si3-Br4: 110.1

O=C(OC(F)(F)F)C(=O)[C@H]1CO1:

bond: length (Å)
O1=C2: 1.191
C2-O3: 1.365
O3-C4: 1.379
C4-F5: 1.320
C4-F6: 1.320
C4-F7: 1.316
C2-C8: 1.531
C8=O9: 1.204
C8-C10: 1.486
C10-C11: 1.471
C11-O12: 1.423
O12-C10: 1.428

angle: value (degrees)
O1-C2-O3: 125.9
O1-C2-C8: 124.5
O3-C2-C8: 109.5
C2-O3-C4: 117.9
O3-C4-F5: 111.6
O3-C4-F6: 111.5
O3-C4-F7: 106.4
F5-C4-F6: 109.1
F5-C4-F7: 109.0
F6-C4-F7: 109.1
C2-C8-O9: 119.9
C2-C8-C10: 116.1
O9-C8-C10: 124.0
C8-C10-C11: 120.8